Dissociation curves, computed (isolated molecules, molecules kept rigid in the shapes that they have in contact, zero with the same shapes far apart, machine-learned potential, ±0.1 kcal/mol)

methylammonium (C[NH3+]) and neopentane (CC(C)(C)C), H···C

distance (Å)	interaction energy (kcal/mol)
1.93	-5.0
2.13	-8.1
2.33	-8.8
2.53	-8.4
2.73	-7.5
3.03	-6.1
3.33	-4.8
3.83	-3.2
4.33	-2.2
5.33	-1.1
6.33	-0.6
8.33	-0.2

fluorobenzene (Fc1ccccc1) and 2-pyridone (O=c1cccc[nH]1), C···N

distance (Å)	interaction energy (kcal/mol)
2.96	-2.9
3.16	-4.8
3.36	-5.3
3.56	-5.0
3.76	-4.5
4.06	-3.6
4.36	-2.7
4.86	-1.8
5.36	-1.1
6.36	-0.5
7.36	-0.3
9.36	-0.1

FCN1CC1 and pyridine (c1ccncc1), N···C

distance (Å)	interaction energy (kcal/mol)
3.00	-1.4
3.20	-3.5
3.40	-4.0
3.60	-3.8
3.80	-3.3
4.10	-2.4
4.40	-1.8
4.90	-1.0
5.40	-0.6
6.40	-0.2
7.40	-0.1
9.40	0.0

hydrogen chloride (Cl) and ethylene oxide (C1CO1), Cl···O

distance (Å)	interaction energy (kcal/mol)
2.65	-1.8
2.85	-6.4
3.05	-7.4
3.25	-6.8
3.45	-5.8
3.75	-4.2
4.05	-3.0
4.55	-1.7
5.05	-1.0
6.05	-0.4
7.05	-0.2
9.05	-0.1

C=C(C)[C@@H](C)F and methylamine (CN), C···N

distance (Å)	interaction energy (kcal/mol)
2.87	-1.8
3.07	-3.6
3.27	-4.0
3.47	-3.7
3.67	-3.3
3.97	-2.5
4.27	-1.9
4.77	-1.2
5.27	-0.7
6.27	-0.3
7.27	-0.2
9.27	-0.1

Oc1cnco1 and phenol (Oc1ccccc1), N···H

distance (Å)	interaction energy (kcal/mol)
1.50	-3.7
1.70	-8.1
1.90	-9.0
2.10	-8.5
2.30	-7.4
2.60	-5.8
2.90	-4.3
3.40	-2.7
3.90	-1.7
4.90	-0.8
5.90	-0.4
7.90	-0.2